Bond dissociation enthalpies, calculated (gas phase, 298.15 K, machine-learned potential, ±2 kJ/mol)

**N#CC(O)NC(=O)c1ccccc1**

{"bond": "C-H", "radicals_formed": "N#CC(O)NC(=O)c1c[c]ccc1 + [H] (hydrogen atom)", "bond_dissociation_enthalpy_kj_per_mol": 473.5}
{"bond": "C-H", "radicals_formed": "N#CC(O)NC(=O)c1cc[c]cc1 + [H] (hydrogen atom)", "bond_dissociation_enthalpy_kj_per_mol": 473.2}
{"bond": "C-H", "radicals_formed": "N#CC(O)NC(=O)c1[c]cccc1 + [H] (hydrogen atom)", "bond_dissociation_enthalpy_kj_per_mol": 466.6}
{"bond": "O-H", "radicals_formed": "N#CC([O])NC(=O)c1ccccc1 + [H] (hydrogen atom)", "bond_dissociation_enthalpy_kj_per_mol": 465.7}
{"bond": "N-H", "radicals_formed": "N#CC(O)[N]C(=O)c1ccccc1 + [H] (hydrogen atom)", "bond_dissociation_enthalpy_kj_per_mol": 459.9}
{"bond": "C-C", "radicals_formed": "[C]#N + O=C(N[CH]O)c1ccccc1", "bond_dissociation_enthalpy_kj_per_mol": 448.7}
{"bond": "C-C", "radicals_formed": "N#CC(O)N[C]=O + [c]1ccccc1 (phenyl radical)", "bond_dissociation_enthalpy_kj_per_mol": 437.6}
{"bond": "C-N", "radicals_formed": "N#CC([NH])O + O=[C]c1ccccc1", "bond_dissociation_enthalpy_kj_per_mol": 411.3}
{"bond": "C-N", "radicals_formed": "N#C[CH]O + [NH]C(=O)c1ccccc1", "bond_dissociation_enthalpy_kj_per_mol": 354.4}
{"bond": "C-H", "radicals_formed": "N#C[C](O)NC(=O)c1ccccc1 + [H] (hydrogen atom)", "bond_dissociation_enthalpy_kj_per_mol": 347.6}
{"bond": "C-O", "radicals_formed": "N#C[CH]NC(=O)c1ccccc1 + [OH] (hydroxyl radical)", "bond_dissociation_enthalpy_kj_per_mol": 342.8}

**N#CCNC(=O)c1ccccc1**

{"bond": "C-H", "radicals_formed": "N#CCNC(=O)c1c[c]ccc1 + [H] (hydrogen atom)", "bond_dissociation_enthalpy_kj_per_mol": 473.1}
{"bond": "C-H", "radicals_formed": "N#CCNC(=O)c1cc[c]cc1 + [H] (hydrogen atom)", "bond_dissociation_enthalpy_kj_per_mol": 472.9}
{"bond": "C-H", "radicals_formed": "N#CCNC(=O)c1[c]cccc1 + [H] (hydrogen atom)", "bond_dissociation_enthalpy_kj_per_mol": 463.4}
{"bond": "C-C", "radicals_formed": "[C]#N + [CH2]NC(=O)c1ccccc1", "bond_dissociation_enthalpy_kj_per_mol": 458.9}
{"bond": "N-H", "radicals_formed": "N#CC[N]C(=O)c1ccccc1 + [H] (hydrogen atom)", "bond_dissociation_enthalpy_kj_per_mol": 447.0}
{"bond": "C-C", "radicals_formed": "N#CCN[C]=O + [c]1ccccc1 (phenyl radical)", "bond_dissociation_enthalpy_kj_per_mol": 428.6}
{"bond": "C-N", "radicals_formed": "N#CC[NH] + O=[C]c1ccccc1", "bond_dissociation_enthalpy_kj_per_mol": 401.1}
{"bond": "C-H", "radicals_formed": "N#C[CH]NC(=O)c1ccccc1 + [H] (hydrogen atom)", "bond_dissociation_enthalpy_kj_per_mol": 352.2}
{"bond": "C-N", "radicals_formed": "[CH2]C#N + [NH]C(=O)c1ccccc1", "bond_dissociation_enthalpy_kj_per_mol": 349.5}

**NC(=O)C(Br)NC(=O)c1ccccc1**

{"bond": "N-H", "radicals_formed": "[NH]C(=O)C(Br)NC(=O)c1ccccc1 + [H] (hydrogen atom)", "bond_dissociation_enthalpy_kj_per_mol": 477.2}
{"bond": "C-H", "radicals_formed": "NC(=O)C(Br)NC(=O)c1c[c]ccc1 + [H] (hydrogen atom)", "bond_dissociation_enthalpy_kj_per_mol": 472.8}
{"bond": "C-H", "radicals_formed": "NC(=O)C(Br)NC(=O)c1cc[c]cc1 + [H] (hydrogen atom)", "bond_dissociation_enthalpy_kj_per_mol": 472.6}
{"bond": "C-H", "radicals_formed": "NC(=O)C(Br)NC(=O)c1[c]cccc1 + [H] (hydrogen atom)", "bond_dissociation_enthalpy_kj_per_mol": 465.7}
{"bond": "N-H", "radicals_formed": "NC(=O)C(Br)[N]C(=O)c1ccccc1 + [H] (hydrogen atom)", "bond_dissociation_enthalpy_kj_per_mol": 455.7}
{"bond": "C-C", "radicals_formed": "NC(=O)C(Br)N[C]=O + [c]1ccccc1 (phenyl radical)", "bond_dissociation_enthalpy_kj_per_mol": 433.2}
{"bond": "C-N", "radicals_formed": "[NH2] (amino radical) + O=[C]C(Br)NC(=O)c1ccccc1", "bond_dissociation_enthalpy_kj_per_mol": 432.6}
{"bond": "C-N", "radicals_formed": "[NH]C(Br)C(N)=O + O=[C]c1ccccc1", "bond_dissociation_enthalpy_kj_per_mol": 406.1}
{"bond": "C-N", "radicals_formed": "NC(=O)[CH]Br + [NH]C(=O)c1ccccc1", "bond_dissociation_enthalpy_kj_per_mol": 380.1}
{"bond": "C-H", "radicals_formed": "NC(=O)[C](Br)NC(=O)c1ccccc1 + [H] (hydrogen atom)", "bond_dissociation_enthalpy_kj_per_mol": 377.3}
{"bond": "C-C", "radicals_formed": "N[C]=O + O=C(N[CH]Br)c1ccccc1", "bond_dissociation_enthalpy_kj_per_mol": 350.4}
{"bond": "C-Br", "radicals_formed": "NC(=O)[CH]NC(=O)c1ccccc1 + [Br] (bromine atom)", "bond_dissociation_enthalpy_kj_per_mol": 227.8}

**NC(=O)C(C=O)NC(=O)c1ccccc1**

{"bond": "N-H", "radicals_formed": "[NH]C(=O)C(C=O)NC(=O)c1ccccc1 + [H] (hydrogen atom)", "bond_dissociation_enthalpy_kj_per_mol": 484.5}
{"bond": "C-H", "radicals_formed": "NC(=O)C(C=O)NC(=O)c1cc[c]cc1 + [H] (hydrogen atom)", "bond_dissociation_enthalpy_kj_per_mol": 472.4}
{"bond": "C-H", "radicals_formed": "NC(=O)C(C=O)NC(=O)c1c[c]ccc1 + [H] (hydrogen atom)", "bond_dissociation_enthalpy_kj_per_mol": 472.3}
{"bond": "C-H", "radicals_formed": "NC(=O)C(C=O)NC(=O)c1[c]cccc1 + [H] (hydrogen atom)", "bond_dissociation_enthalpy_kj_per_mol": 466.2}
{"bond": "N-H", "radicals_formed": "NC(=O)C(C=O)[N]C(=O)c1ccccc1 + [H] (hydrogen atom)", "bond_dissociation_enthalpy_kj_per_mol": 463.5}
{"bond": "C-N", "radicals_formed": "[NH2] (amino radical) + O=[C]C(C=O)NC(=O)c1ccccc1", "bond_dissociation_enthalpy_kj_per_mol": 434.7}
{"bond": "C-C", "radicals_formed": "NC(=O)C(C=O)N[C]=O + [c]1ccccc1 (phenyl radical)", "bond_dissociation_enthalpy_kj_per_mol": 433.2}
{"bond": "C-N", "radicals_formed": "[NH]C(C=O)C(N)=O + O=[C]c1ccccc1", "bond_dissociation_enthalpy_kj_per_mol": 407.3}
{"bond": "C-H", "radicals_formed": "NC(=O)C([C]=O)NC(=O)c1ccccc1 + [H] (hydrogen atom)", "bond_dissociation_enthalpy_kj_per_mol": 387.3}
{"bond": "C-N", "radicals_formed": "NC(=O)[CH]C=O + [NH]C(=O)c1ccccc1", "bond_dissociation_enthalpy_kj_per_mol": 365.4}
{"bond": "C-H", "radicals_formed": "NC(=O)[C](C=O)NC(=O)c1ccccc1 + [H] (hydrogen atom)", "bond_dissociation_enthalpy_kj_per_mol": 326.4}
{"bond": "C-C", "radicals_formed": "NC(=O)[CH]NC(=O)c1ccccc1 + [CH]=O (formyl radical)", "bond_dissociation_enthalpy_kj_per_mol": 289.5}
{"bond": "C-C", "radicals_formed": "N[C]=O + O=C[CH]NC(=O)c1ccccc1", "bond_dissociation_enthalpy_kj_per_mol": 288.4}